Calculated positions (nm) and forces (kJ/mol/nm, ±9), a distorted molecule. Atoms in the order of the SMILES, hydrogens last

## C=C[C@@H]1CCC=C[C@@H]1CCl

Energy above the relaxed shape: 94.9 kJ/mol

atom x y z Fx Fy Fz
C1 0.0174 -0.2187 0.1663 0 -19 -9
C2 -0.0071 -0.1355 0.0652 12 -14 23
C3 -0.0184 0.0134 0.0802 291 153 794
C4 -0.1582 0.0629 0.0409 1313 -481 1265
C5 -0.1738 0.0182 -0.0978 -6145 3593 -2391
C6 -0.0759 0.0589 -0.1956 1891 -410 -26
C7 0.0473 0.0856 -0.1515 437 272 -347
C8 0.0852 0.0881 -0.0056 -48 -95 -26
C9 0.2260 0.0336 0.0102 25 0 16
Cl10 0.2857 0.0534 0.1777 3 -2 -3
H11 0.0238 -0.3255 0.1511 0 9 -1
H12 0.0321 -0.1817 0.2669 4 11 15
H13 -0.0196 -0.1761 -0.0347 22 -17 18
H14 0.0000 0.0381 0.1849 128 -35 33
H15 -0.1614 0.1712 0.0545 -45 -62 -308
H16 -0.2328 0.0194 0.1075 -24 -43 -129
H17 -0.2189 -0.0758 -0.1140 96 -1377 99
H18 -0.2786 0.0863 -0.1367 2262 -1606 810
H19 -0.0947 0.0581 -0.3022 -231 -78 148
H20 0.1256 0.1079 -0.2233 22 187 29
H21 0.0872 0.1923 0.0280 -2 5 -13
H22 0.2307 -0.0727 -0.0120 -3 8 2
H23 0.2959 0.0871 -0.0536 -9 0 2